Computed forces (hartree/bohr, ±0.00018) and positions (bohr), a distorted molecule. Atoms in the order of the SMILES, hydrogens last

CC(=O)O[C@@H](C)C(=O)O

Energy above the relaxed shape: 0.0073 hartree

17
forces, positions
C -0.0179 -0.0222 -0.0235 -3.023 4.453 -0.197
C -0.0091 0.0000 0.0214 -2.466 1.694 0.192
O 0.0091 0.0096 -0.0135 -3.638 0.248 1.538
O 0.0163 -0.0176 0.0011 -0.371 1.065 -1.071
C -0.0098 -0.0139 -0.0086 0.544 -1.445 -0.569
C -0.0043 0.0159 -0.0009 2.684 -2.033 -2.401
C -0.0083 0.0520 -0.0321 1.433 -1.752 2.171
O 0.0020 -0.0002 0.0094 1.968 0.034 3.464
O -0.0052 -0.0358 -0.0095 1.645 -4.097 2.817
H 0.0012 0.0046 0.0165 -3.099 4.764 -2.275
H 0.0162 0.0114 0.0048 -1.587 5.543 0.669
H -0.0062 0.0042 -0.0002 -4.812 4.837 0.688
H 0.0018 0.0043 0.0034 -0.997 -2.794 -0.897
H 0.0008 -0.0065 -0.0005 3.408 -3.903 -2.051
H -0.0012 -0.0034 0.0064 2.070 -1.834 -4.369
H 0.0054 0.0020 0.0003 4.184 -0.675 -2.099
H 0.0092 -0.0044 0.0255 2.192 -4.081 4.510

Bond to hydrogen, length, relaxed length, force on H away from its neighbour:
C1–H10 2.103 2.056 -0.0157
C1–H11 2.000 2.057 0.0199
C1–H12 2.033 2.048 0.0062
C5–H13 2.074 2.058 -0.0047
C6–H14 2.036 2.057 0.0062
C6–H15 2.071 2.055 -0.0061
C6–H16 2.046 2.055 0.0053
O9–H17 1.779 1.826 0.0271